C56 fullerenes with a closed shell (from a machine-learned potential, ±0.17 eV), computed

cage	pairs of pentagons that share an edge	roundness (shortest over longest axis)	energy above the lowest C56 cage with a closed shell (eV)
C56 no. 732	7	0.81	3.38
C56 no. 696	8	0.74	4.25
C56 no. 40	12	0.59	7.79
C56 no. 432	11	0.74	5.40

Over 742 cages, each further pair of touching pentagons costs about 0.95 eV.

C58 fullerenes with a closed shell (±4 kcal/mol)

cage,pairs of pentagons that share an edge,roundness (shortest over longest axis),energy above the lowest C58 cage with a closed shell (kcal/mol)
C58 no. 1155,5,0.86,17.1
C58 no. 1107,5,0.78,19.6
C58 no. 1149,7,0.78,64.8
C58 no. 647,7,0.82,67.6
C58 no. 1084,7,0.84,70.8
C58 no. 633,8,0.88,80.4
C58 no. 931,7,0.71,81.2
C58 no. 775,7,0.70,83.4
C58 no. 248,8,0.66,87.1
C58 no. 564,8,0.78,88.6
C58 no. 946,8,0.73,91.4
C58 no. 561,8,0.72,96.8
C58 no. 435,9,0.73,100.3
C58 no. 97,9,0.69,108.7
C58 no. 299,10,0.66,130.9
C58 no. 853,8,0.64,131.9
C58 no. 216,10,0.58,151.0
C58 no. 225,11,0.59,153.8
C58 no. 31,11,0.57,160.7
C58 no. 209,12,0.52,176.6

C60 fullerenes with a closed shell (from a machine-learned potential, ±17 kJ/mol)

- C60 no. 1785: pairs of pentagons that share an edge 5, roundness (shortest over longest axis) 0.86, energy above the lowest C60 cage with a closed shell 485 kJ/mol
- C60 no. 878: pairs of pentagons that share an edge 6, roundness (shortest over longest axis) 0.78, energy above the lowest C60 cage with a closed shell 569 kJ/mol
- C60 no. 1680: pairs of pentagons that share an edge 6, roundness (shortest over longest axis) 0.85, energy above the lowest C60 cage with a closed shell 583 kJ/mol
- C60 no. 1450: pairs of pentagons that share an edge 6, roundness (shortest over longest axis) 0.71, energy above the lowest C60 cage with a closed shell 584 kJ/mol
- C60 no. 1507: pairs of pentagons that share an edge 6, roundness (shortest over longest axis) 0.75, energy above the lowest C60 cage with a closed shell 594 kJ/mol
- C60 no. 883: pairs of pentagons that share an edge 7, roundness (shortest over longest axis) 0.72, energy above the lowest C60 cage with a closed shell 666 kJ/mol
- C60 no. 1366: pairs of pentagons that share an edge 7, roundness (shortest over longest axis) 0.80, energy above the lowest C60 cage with a closed shell 667 kJ/mol
- C60 no. 1232: pairs of pentagons that share an edge 7, roundness (shortest over longest axis) 0.71, energy above the lowest C60 cage with a closed shell 715 kJ/mol
- C60 no. 1052: pairs of pentagons that share an edge 8, roundness (shortest over longest axis) 0.76, energy above the lowest C60 cage with a closed shell 733 kJ/mol
- C60 no. 970: pairs of pentagons that share an edge 8, roundness (shortest over longest axis) 0.71, energy above the lowest C60 cage with a closed shell 777 kJ/mol
- C60 no. 762: pairs of pentagons that share an edge 8, roundness (shortest over longest axis) 0.71, energy above the lowest C60 cage with a closed shell 779 kJ/mol
- C60 no. 855: pairs of pentagons that share an edge 8, roundness (shortest over longest axis) 0.69, energy above the lowest C60 cage with a closed shell 790 kJ/mol
- C60 no. 392: pairs of pentagons that share an edge 9, roundness (shortest over longest axis) 0.64, energy above the lowest C60 cage with a closed shell 796 kJ/mol
- C60 no. 1407: pairs of pentagons that share an edge 8, roundness (shortest over longest axis) 0.72, energy above the lowest C60 cage with a closed shell 817 kJ/mol
- C60 no. 708: pairs of pentagons that share an edge 9, roundness (shortest over longest axis) 0.65, energy above the lowest C60 cage with a closed shell 826 kJ/mol
- C60 no. 1007: pairs of pentagons that share an edge 9, roundness (shortest over longest axis) 0.72, energy above the lowest C60 cage with a closed shell 846 kJ/mol
- C60 no. 221: pairs of pentagons that share an edge 9, roundness (shortest over longest axis) 0.59, energy above the lowest C60 cage with a closed shell 860 kJ/mol
- C60 no. 720: pairs of pentagons that share an edge 10, roundness (shortest over longest axis) 0.67, energy above the lowest C60 cage with a closed shell 895 kJ/mol
- C60 no. 242: pairs of pentagons that share an edge 10, roundness (shortest over longest axis) 0.64, energy above the lowest C60 cage with a closed shell 898 kJ/mol
- C60 no. 303: pairs of pentagons that share an edge 10, roundness (shortest over longest axis) 0.62, energy above the lowest C60 cage with a closed shell 922 kJ/mol

C78 fullerenes with a closed shell and no touching pentagons (±17 kJ/mol)

- C78 no. 3: pairs of pentagons that share an edge 0, roundness (shortest over longest axis) 0.88, energy above the lowest C78 cage with a closed shell and no touching pentagons 0 kJ/mol
- C78 no. 5: pairs of pentagons that share an edge 0, roundness (shortest over longest axis) 0.94, energy above the lowest C78 cage with a closed shell and no touching pentagons 20 kJ/mol
- C78 no. 2: pairs of pentagons that share an edge 0, roundness (shortest over longest axis) 0.84, energy above the lowest C78 cage with a closed shell and no touching pentagons 23 kJ/mol
- C78 no. 1: pairs of pentagons that share an edge 0, roundness (shortest over longest axis) 0.82, energy above the lowest C78 cage with a closed shell and no touching pentagons 36 kJ/mol
- C78 no. 4: pairs of pentagons that share an edge 0, roundness (shortest over longest axis) 0.82, energy above the lowest C78 cage with a closed shell and no touching pentagons 92 kJ/mol

Isomers of C58 with a closed shell (from a machine-learned potential, ±17 kJ/mol)

cage         pairs of pentagons that share an edge  roundness (shortest over longest axis)  energy above the lowest C58 cage with a closed shell (kJ/mol)
C58 no. 779  7                                      0.66                                    332
C58 no. 370  9                                      0.65                                    460
C58 no. 920  5                                      0.81                                    100
C58 no. 786  9                                      0.64                                    478
C58 no. 846  8                                      0.69                                    388

Isomers of C60 with a closed shell (machine-learned potential, ±4 kcal/mol)

| cage | pairs of pentagons that share an edge | roundness (shortest over longest axis) | energy above the lowest C60 cage with a closed shell (kcal/mol) |
| --- | --- | --- | --- |
| C60 no. 1751 | 5 | 0.81 | 109.4 |
| C60 no. 1567 | 5 | 0.74 | 111.3 |
| C60 no. 1582 | 5 | 0.81 | 113.1 |
| C60 no. 1543 | 5 | 0.71 | 119.3 |
| C60 no. 828 | 6 | 0.79 | 123.0 |
| C60 no. 1648 | 6 | 0.83 | 132.6 |
| C60 no. 782 | 6 | 0.73 | 134.1 |
| C60 no. 1698 | 6 | 0.82 | 134.2 |
| C60 no. 1519 | 6 | 0.80 | 137.2 |
| C60 no. 1734 | 6 | 0.77 | 142.2 |
| C60 no. 963 | 7 | 0.80 | 145.5 |
| C60 no. 1564 | 6 | 0.71 | 146.8 |
| C60 no. 869 | 7 | 0.78 | 162.2 |
| C60 no. 493 | 8 | 0.68 | 169.4 |
| C60 no. 778 | 7 | 0.70 | 170.8 |
| C60 no. 542 | 8 | 0.69 | 173.3 |
| C60 no. 591 | 9 | 0.76 | 184.4 |
| C60 no. 1011 | 9 | 0.83 | 186.9 |
| C60 no. 935 | 8 | 0.68 | 190.8 |
| C60 no. 1592 | 7 | 0.67 | 192.9 |
| C60 no. 874 | 8 | 0.70 | 199.0 |
| C60 no. 764 | 9 | 0.68 | 202.2 |
| C60 no. 1261 | 8 | 0.66 | 202.6 |
| C60 no. 400 | 9 | 0.62 | 207.6 |
| C60 no. 685 | 10 | 0.68 | 209.7 |
| C60 no. 604 | 9 | 0.67 | 209.9 |
| C60 no. 79 | 11 | 0.64 | 227.0 |
| C60 no. 135 | 10 | 0.62 | 232.1 |
| C60 no. 444 | 10 | 0.57 | 247.6 |
| C60 no. 86 | 12 | 0.56 | 277.0 |